# Bond dissociation enthalpies (calculated, gas phase, 298.15 K, ±0.5 kcal/mol)

## CCCNC(=O)OCCl

bond: radicals formed | bond dissociation enthalpy (kcal/mol)
C-Cl: [CH2]OC(=O)NCCC + [Cl] | 81.6
C-C: [CH2]C + [CH2]NC(=O)OCCl | 83.7
C-O: CCCNC([O])=O + [CH2]Cl | 85.3
C-C: [CH3] + [CH2]CNC(=O)OCCl | 89.1
C-H: CC[CH]NC(=O)OCCl + [H] | 94.8
C-O: CCCN[C]=O + [O]CCl | 95.2
C-N: [CH2]CC + [NH]C(=O)OCCl | 96.7
C-H: CCCNC(=O)O[CH]Cl + [H] | 97.2
C-H: C[CH]CNC(=O)OCCl + [H] | 98.8
C-H: [CH2]CCNC(=O)OCCl + [H] | 101.7
C-N: CCC[NH] + O=[C]OCCl | 102.2
N-H: CCC[N]C(=O)OCCl + [H] | 108.9

## CCCNC(=O)OCF

C-C: [CH2]C + [CH2]NC(=O)OCF | 83.9
C-C: [CH3] + [CH2]CNC(=O)OCF | 90.6
C-O: CCCNC([O])=O + [CH2]F | 94.7
C-O: CCCN[C]=O + [O]CF | 95.0
C-H: CC[CH]NC(=O)OCF + [H] | 96.4
C-N: [CH2]CC + [NH]C(=O)OCF | 98.2
C-H: C[CH]CNC(=O)OCF + [H] | 99.3
C-H: CCCNC(=O)O[CH]F + [H] | 101.8
C-H: [CH2]CCNC(=O)OCF + [H] | 101.8
C-N: CCC[NH] + O=[C]OCF | 103.2
N-H: CCC[N]C(=O)OCF + [H] | 108.5
C-F: [CH2]OC(=O)NCCC + [F] | 115.9

## CCCNC(=O)OCN(C)C

C-N: CCCNC(=O)OC[N]C + [CH3] | 82.3
C-N: [CH2]OC(=O)NCCC + C[N]C | 83.7
C-C: [CH2]C + [CH2]NC(=O)OCN(C)C | 83.9
C-O: CCCNC([O])=O + [CH2]N(C)C | 85.5
C-C: [CH3] + [CH2]CNC(=O)OCN(C)C | 90.4
C-H: [CH2]N(C)COC(=O)NCCC + [H] | 93.5
C-H: CC[CH]NC(=O)OCN(C)C + [H] | 94.7
C-N: [CH2]CC + CN(C)COC([NH])=O | 96.2
C-H: CCCNC(=O)O[CH]N(C)C + [H] | 96.8
C-O: CCCN[C]=O + CN(C)C[O] | 99.4
C-N: CCC[NH] + CN(C)CO[C]=O | 100.0
C-H: C[CH]CNC(=O)OCN(C)C + [H] | 100.1
C-H: [CH2]CCNC(=O)OCN(C)C + [H] | 101.5
N-H: CCC[N]C(=O)OCN(C)C + [H] | 107.5

## CCCNC(=O)OCO

C-C: [CH2]C + [CH2]NC(=O)OCO | 83.6
C-C: [CH3] + [CH2]CNC(=O)OCO | 90.5
C-O: CCCNC([O])=O + [CH2]O | 93.7
C-H: CC[CH]NC(=O)OCO + [H] | 94.4
C-N: [CH2]CC + [NH]C(=O)OCO | 97.9
C-H: CCCNC(=O)O[CH]O + [H] | 98.0
C-H: C[CH]CNC(=O)OCO + [H] | 99.3
C-O: CCCN[C]=O + [O]CO | 99.4
C-O: [CH2]OC(=O)NCCC + [OH] | 101.4
C-H: [CH2]CCNC(=O)OCO + [H] | 101.7
C-N: CCC[NH] + O=[C]OCO | 103.8
O-H: CCCNC(=O)OC[O] + [H] | 107.7
N-H: CCC[N]C(=O)OCO + [H] | 108.4

## CCCNC(=O)OCOC(C)=O

C-C: [CH2]C + [CH2]NC(=O)OCOC(C)=O | 83.5
C-O: [CH2]OC(=O)NCCC + CC([O])=O | 90.2
C-O: CCCNC([O])=O + [CH2]OC(C)=O | 90.5
C-C: [CH3] + [CH2]CNC(=O)OCOC(C)=O | 90.5
C-C: CCCNC(=O)OCO[C]=O + [CH3] | 94.4
C-H: CC[CH]NC(=O)OCOC(C)=O + [H] | 95.2
C-O: CCCNC(=O)OC[O] + C[C]=O | 96.5
C-O: CCCN[C]=O + CC(=O)OC[O] | 96.6
C-N: [CH2]CC + CC(=O)OCOC([NH])=O | 98.0
C-H: [CH2]C(=O)OCOC(=O)NCCC + [H] | 98.5
C-H: C[CH]CNC(=O)OCOC(C)=O + [H] | 99.3
C-H: CCCNC(=O)O[CH]OC(C)=O + [H] | 101.1
C-H: [CH2]CCNC(=O)OCOC(C)=O + [H] | 101.5
C-N: CCC[NH] + CC(=O)OCO[C]=O | 102.9
N-H: CCC[N]C(=O)OCOC(C)=O + [H] | 108.4

## CCCNC(=O)OCS

C-S: [CH2]OC(=O)NCCC + [SH] | 74.8
C-O: CCCNC([O])=O + [CH2]S | 83.4
C-C: [CH2]C + [CH2]NC(=O)OCS | 83.6
S-H: CCCNC(=O)OC[S] + [H] | 87.9
C-C: [CH3] + [CH2]CNC(=O)OCS | 90.5
C-H: CC[CH]NC(=O)OCS + [H] | 94.1
C-H: CCCNC(=O)O[CH]S + [H] | 97.3
C-N: [CH2]CC + [NH]C(=O)OCS | 97.5
C-O: CCCN[C]=O + [O]CS | 99.2
C-H: C[CH]CNC(=O)OCS + [H] | 99.7
C-H: [CH2]CCNC(=O)OCS + [H] | 101.5
C-N: CCC[NH] + O=[C]OCS | 103.2
N-H: CCC[N]C(=O)OCS + [H] | 108.4

## CCCNC(=O)OCS(C)(=O)=O

C-S: [CH2]OC(=O)NCCC + C[S](=O)=O | 68.0
C-S: CCCNC(=O)OC[S](=O)=O + [CH3] | 71.6
C-C: [CH2]C + [CH2]NC(=O)OCS(C)(=O)=O | 84.1
C-O: CCCNC([O])=O + [CH2]S(C)(=O)=O | 88.6
C-C: [CH3] + [CH2]CNC(=O)OCS(C)(=O)=O | 90.7
C-H: CC[CH]NC(=O)OCS(C)(=O)=O + [H] | 95.7
C-N: [CH2]CC + CS(=O)(=O)COC([NH])=O | 98.8
C-H: C[CH]CNC(=O)OCS(C)(=O)=O + [H] | 99.5
C-H: CCCNC(=O)O[CH]S(C)(=O)=O + [H] | 99.8
C-O: CCCN[C]=O + CS(=O)(=O)C[O] | 100.3
C-H: [CH2]CCNC(=O)OCS(C)(=O)=O + [H] | 101.6
C-H: [CH2]S(=O)(=O)COC(=O)NCCC + [H] | 104.2
C-N: CCC[NH] + CS(=O)(=O)CO[C]=O | 104.7
N-H: CCC[N]C(=O)OCS(C)(=O)=O + [H] | 108.6

## CCCNC(=O)OC[N+](=O)[O-]

C-N: [CH2]OC(=O)NCCC + O=[N+][O-] | 60.2
C-C: [CH2]C + [CH2]NC(=O)OC[N+](=O)[O-] | 84.6
C-O: CCCNC([O])=O + [CH2][N+](=O)[O-] | 88.8
C-C: [CH3] + [CH2]CNC(=O)OC[N+](=O)[O-] | 90.8
C-H: CC[CH]NC(=O)OC[N+](=O)[O-] + [H] | 95.1
C-H: CCCNC(=O)O[CH][N+](=O)[O-] + [H] | 98.5
C-H: C[CH]CNC(=O)OC[N+](=O)[O-] + [H] | 99.0
C-N: [CH2]CC + [NH]C(=O)OC[N+](=O)[O-] | 99.3
C-O: CCCN[C]=O + [O]C[N+](=O)[O-] | 99.9
C-H: [CH2]CCNC(=O)OC[N+](=O)[O-] + [H] | 101.6
C-N: CCC[NH] + O=[C]OC[N+](=O)[O-] | 107.1
N-H: CCC[N]C(=O)OC[N+](=O)[O-] + [H] | 109.1